Distorted molecules: computed positions (Å) and forces (kJ/mol/Å, ±0.9); atoms in the order of the SMILES, hydrogens last

## C=CC[C@H](O)/C=C/COC

Energy above the relaxed shape: 74.7 kJ/mol

atom,x (Å),y (Å),z (Å),Fx (kJ/mol/Å),Fy (kJ/mol/Å),Fz (kJ/mol/Å)
C1,-1.685,-0.552,4.120,-151.8,409.9,617.6
C2,-1.419,-1.059,3.015,201.6,-434.6,-558.4
C3,-1.160,-0.320,1.706,-88.2,-107.4,50.4
C4,0.304,-0.292,1.349,63.9,-83.4,-24.2
O5,1.063,0.353,2.365,-2.0,23.1,-26.1
C6,0.537,0.393,0.034,-134.2,251.8,454.4
C7,0.969,-0.098,-1.043,94.2,-362.9,-386.3
C8,1.112,0.605,-2.341,120.3,-135.0,-27.2
O9,0.346,-0.024,-3.340,-40.8,-36.7,-1.9
C10,0.529,0.576,-4.599,55.0,-80.6,-73.5
H11,-1.804,0.569,4.217,5.0,-122.3,-9.1
H12,-1.803,-1.090,5.079,7.8,17.0,-84.3
H13,-1.251,-2.194,2.996,-27.3,153.8,-25.1
H14,-1.547,0.672,1.814,-12.9,75.2,-4.5
H15,-1.728,-0.819,0.906,23.1,16.2,13.8
H16,0.666,-1.323,1.242,-8.9,-8.2,7.0
H17,0.702,0.079,3.213,-0.8,-2.5,-4.4
H18,0.337,1.446,0.131,-12.8,49.2,-24.9
H19,1.135,-1.200,-1.094,8.9,81.8,0.1
H20,0.828,1.601,-2.236,-47.5,190.5,13.5
H21,2.173,0.565,-2.645,-11.7,14.6,3.2
H22,-0.094,0.032,-5.348,41.7,40.9,72.5
H23,1.603,0.487,-4.924,-79.8,19.0,24.1
H24,0.239,1.620,-4.578,-2.8,30.4,-6.7

## C/N=C\C=C/C(F)F

Energy above the relaxed shape: 28.8 kJ/mol

atom,x (Å),y (Å),z (Å),Fx (kJ/mol/Å),Fy (kJ/mol/Å),Fz (kJ/mol/Å)
C1,-2.671,0.154,0.523,142.2,162.7,-145.4
N2,-1.769,-0.973,0.515,-108.1,12.0,43.7
C3,-0.560,-0.772,0.262,221.4,-76.2,-87.6
C4,0.122,0.472,-0.133,-193.9,136.0,68.9
C5,1.406,0.671,-0.394,10.0,-118.4,30.5
C6,2.440,-0.379,-0.399,-68.6,-241.5,-46.5
F7,3.436,-0.111,0.438,60.0,46.5,80.2
F8,3.004,-0.461,-1.636,3.1,20.2,-36.6
H9,-2.765,0.635,-0.490,20.2,-47.0,74.1
H10,-2.375,0.958,1.211,0.5,-29.9,-1.6
H11,-3.606,-0.186,0.769,-215.5,-68.4,71.4
H12,0.061,-1.676,0.253,-7.9,23.6,10.6
H13,-0.541,1.377,-0.119,74.5,-87.3,-18.2
H14,1.788,1.617,-0.608,35.3,143.4,-35.3
H15,2.069,-1.426,-0.177,27.0,124.0,-8.2

## C=C(C)C[C@H](CN)C(F)F

Energy above the relaxed shape: 39.9 kJ/mol

atom,x (Å),y (Å),z (Å),Fx (kJ/mol/Å),Fy (kJ/mol/Å),Fz (kJ/mol/Å)
C1,-2.272,-0.967,-0.552,-87.1,-27.5,-40.7
C2,-1.594,-0.305,0.380,-66.8,62.2,-34.7
C3,-2.206,0.900,1.054,213.6,-36.9,126.5
C4,-0.194,-0.673,0.713,-40.9,-50.1,126.0
C5,0.809,0.363,0.307,127.5,52.6,158.2
C6,0.926,0.557,-1.140,-183.0,174.7,-323.5
N7,1.369,-0.650,-1.875,144.1,61.2,94.7
C8,2.173,-0.059,0.868,-9.4,119.1,-56.2
F9,2.192,-0.010,2.208,-12.3,-18.5,47.9
F10,3.159,0.829,0.459,-43.0,-42.9,-1.1
H11,-1.835,-1.838,-1.050,-26.7,35.0,9.8
H12,-3.311,-0.658,-0.801,86.2,-39.5,8.1
H13,-2.158,0.734,2.152,-1.9,25.0,-50.7
H14,-3.203,1.090,0.806,-144.2,9.2,-60.3
H15,-1.609,1.801,0.844,-21.1,-20.8,9.1
H16,-0.115,-0.803,1.818,-3.7,-4.9,-61.7
H17,0.037,-1.622,0.236,12.9,-6.0,0.1
H18,0.592,1.346,0.771,1.7,-45.6,-13.1
H19,1.522,1.510,-1.357,-47.8,-135.3,18.6
H20,-0.134,0.795,-1.579,166.2,-31.8,94.4
H21,1.033,-0.635,-2.815,-23.5,10.7,-42.1
H22,2.395,-0.569,-1.946,-67.8,-38.8,-7.2
H23,2.453,-1.037,0.526,27.1,-51.3,-1.9

## N#C[C@H](O)CCCl

Energy above the relaxed shape: 452.9 kJ/mol

atom,x (Å),y (Å),z (Å),Fx (kJ/mol/Å),Fy (kJ/mol/Å),Fz (kJ/mol/Å)
N1,-3.159,-0.491,-0.382,837.7,125.1,-69.3
C2,-1.911,-0.256,-0.473,-1480.8,-301.9,155.2
C3,-0.682,0.250,-0.526,236.3,371.8,904.7
O4,-0.094,-0.117,-1.560,318.6,187.7,-1098.1
C5,0.181,-0.541,0.669,-32.2,92.0,-180.8
C6,1.720,-0.153,0.709,-1138.9,977.9,-756.4
Cl7,1.702,1.610,1.307,50.5,-116.1,-41.4
H8,-0.797,1.368,-0.087,83.1,-167.7,-157.8
H9,-0.438,0.495,-2.424,140.0,-258.4,315.1
H10,-0.374,-0.305,1.549,5.2,-26.1,92.2
H11,-0.008,-1.551,0.289,51.7,-16.8,68.6
H12,2.115,-0.652,1.276,772.2,-879.8,1027.5
H13,1.982,-0.183,-0.267,156.6,12.3,-259.4

## CO[C@H](O)/C=C\c1ccc(Cl)cc1

Energy above the relaxed shape: 16.0 kJ/mol

atom,x (Å),y (Å),z (Å),Fx (kJ/mol/Å),Fy (kJ/mol/Å),Fz (kJ/mol/Å)
C1,-3.395,1.820,-0.497,3.1,1.8,0.9
O2,-2.124,1.966,-1.111,-1.7,-0.3,0.8
C3,-1.088,1.437,-0.336,-2.6,1.5,3.3
O4,-0.915,2.162,0.867,0.1,-2.7,-1.4
C5,0.128,1.456,-1.207,11.8,0.0,-9.1
C6,1.144,0.585,-1.172,173.2,26.2,-165.5
C7,1.321,-0.565,-0.274,8.2,2.3,-9.4
C8,0.877,-0.580,1.053,-0.6,3.2,-2.6
C9,1.065,-1.700,1.853,-1.6,1.1,4.7
C10,1.707,-2.813,1.330,-0.7,-1.6,1.3
Cl11,1.942,-4.210,2.325,0.0,-0.1,0.6
C12,2.178,-2.819,0.024,1.8,0.2,-4.8
C13,1.989,-1.692,-0.763,0.4,-4.9,1.8
H14,-3.443,2.368,0.443,0.0,-0.3,-0.4
H15,-4.126,2.220,-1.192,-0.6,0.5,-0.9
H16,-3.612,0.766,-0.309,0.0,-1.8,-0.3
H17,-1.341,0.425,-0.010,0.0,-0.5,0.2
H18,-0.540,3.017,0.638,0.3,0.3,0.0
H19,0.134,2.241,-1.952,-1.4,2.1,-0.6
H20,2.000,0.717,-1.993,-189.8,-29.3,182.0
H21,0.408,0.298,1.473,-0.1,0.4,0.6
H22,0.727,-1.707,2.879,0.8,-0.1,-2.3
H23,2.685,-3.690,-0.363,-0.7,1.0,0.8
H24,2.357,-1.691,-1.781,0.1,1.1,0.5

## C=C[C@H](S/C=C\P(C)C)c1ccccc1

Energy above the relaxed shape: 39.0 kJ/mol

atom,x (Å),y (Å),z (Å),Fx (kJ/mol/Å),Fy (kJ/mol/Å),Fz (kJ/mol/Å)
C1,-3.455,-0.545,0.303,-203.1,52.8,-15.4
C2,-2.275,-1.055,0.164,269.3,-179.1,-60.5
C3,-1.041,-0.580,0.851,-2.4,68.9,99.7
S4,0.183,0.068,-0.351,-7.3,8.2,2.9
C5,-0.749,1.370,-1.040,-86.4,64.9,-46.5
C6,-0.218,2.482,-1.605,46.8,-119.0,80.5
P7,1.565,2.791,-1.536,-3.7,77.8,-83.1
C8,2.149,1.649,-2.869,149.4,96.1,44.1
C9,1.566,4.399,-2.535,-40.5,-196.8,-72.0
C10,-0.333,-1.639,1.671,17.7,-112.9,-211.5
C11,0.163,-2.798,1.001,-6.0,46.8,240.6
C12,0.778,-3.801,1.741,-23.8,97.0,15.1
C13,0.960,-3.654,3.113,48.6,-77.9,16.1
C14,0.520,-2.530,3.736,-87.6,120.7,74.6
C15,-0.151,-1.537,3.014,-21.7,100.5,102.0
H16,-3.631,0.296,0.933,-5.0,46.7,39.6
H17,-4.311,-0.938,-0.222,-3.4,-7.1,-4.5
H18,-2.051,-1.919,-0.484,-52.5,40.7,18.3
H19,-1.304,0.238,1.544,12.4,-12.8,-31.8
H20,-1.847,1.227,-1.060,70.4,-5.6,4.5
H21,-0.863,3.196,-2.064,-42.9,36.9,-22.1
H22,2.095,0.646,-2.515,-12.0,-77.6,18.3
H23,3.241,1.878,-3.027,-99.2,-20.5,0.2
H24,1.608,1.764,-3.786,-29.1,6.1,-49.4
H25,1.098,5.143,-1.962,-55.4,107.4,76.8
H26,2.573,4.672,-2.746,77.1,28.6,-10.1
H27,1.022,4.286,-3.497,27.9,-2.4,55.4
H28,0.048,-2.910,-0.024,-19.0,-11.8,-168.6
H29,1.142,-4.662,1.263,34.6,-94.8,-58.8
H30,1.456,-4.405,3.724,-7.5,-3.3,-36.5
H31,0.592,-2.386,4.809,22.2,-17.6,-13.6
H32,-0.544,-0.628,3.503,32.2,-61.1,-4.2